## Isomers, calculated (gas phase, 298.15 K)

### C6H11NO2 (±0.8 kJ/mol)

isomer: ΔH relative to the lowest isomer listed (kJ/mol)
OCC[C@H]1C[N@@]1[C@@H]1CO1: 15
OCC[C@H]1C[N@@]1[C@H]1CO1: 9
OCC[C@H]1C[N@]1[C@H]1CO1: 1
OCC[C@H]1C[N@]1[C@@H]1CO1: 0

### C10H11NO4 (±3 kJ/mol)

COCC(=O)Nc1cccc(C(=O)O)c1: 0
CC(=O)Nc1cccc(OCC(=O)O)c1: 0

### C14H16O2 (±3 kJ/mol)

O=C(O[C@]12CCC[C@H]1CC2)c1ccccc1: 0
COc1ccc(CC=C=CCC(C)=O)cc1: 178
C=CC[C@H](C=C)OC(=O)Cc1ccccc1: 73
CC(C)c1cc(-c2ccccc2)oc1CO: 28
C=CC(=C)CO/C=C\c1ccc(OC)cc1: 222
C=CC[C@H](/C=C\Oc1ccccc1)OC=C: 228

### C5H10FNS (±0.8 kJ/mol)

C/N=C(/CF)CSC: 0
C/N=C(\CF)CSC: 0

### C7H9F3O4 (±1 kJ/mol)

CC(=O)O[C@H](C[C@H]1CO1)OC(F)(F)F: 0
CC(=O)O[C@H](C[C@@H]1CO1)OC(F)(F)F: 2

### C10H17NS (±0.9 kJ/mol)

C1CC[C@]23NCC[C@H]2CS[C@H]3C1: 1
C1CC[C@]23NCC[C@@H]2CS[C@@H]3C1: 27
C1CC[C@]23NCC[C@H]2CS[C@@H]3C1: 0
C1CC[C@]23NCC[C@@H]2CS[C@H]3C1: 131

### C9H12O3S (±1 kJ/mol)

C=C(C#CC)CO/C=C\S(C)(=O)=O: 10
C=C(C#CC)CO/C=C/S(C)(=O)=O: 0

### C5H8F2 (±0.7 kJ/mol)

CC/C=C/C(F)F: 0
CC/C=C\C(F)F: 9